## Computed proton affinities (isolated molecules, 298.15 K, ±0.03 eV)

### CC(=O)C1CCCC(OCc2ccccc2)CC1

ion formed: atom, proton affinity (eV)
- CC(=O)C1CCCC([OH+]Cc2ccccc2)CC1: O, 9.725
- CC(=[OH+])C1CCCC(OCc2ccccc2)CC1: O, 9.420

### CC(=O)C1CCCC1B(O)OCSc1cnc2c(n1)CCCCC2

- CC(=O)C1CCCC1B(O)OCSc1cnc2c([nH+]1)CCCCC2: N, 9.903
- CC(=O)C1CCCC1B(O)OCSc1c[nH+]c2c(n1)CCCCC2: N, 9.808
- CC(=[OH+])C1CCCC1B(O)OCSc1cnc2c(n1)CCCCC2: O, 9.216
- CC(=O)C1CCCC1B(O)OC[SH+]c1cnc2c(n1)CCCCC2: S, 8.978
- CC(=O)C1CCCC1B(O)[OH+]CSc1cnc2c(n1)CCCCC2: O, 8.735

### CC(=O)C1CCCCC(C(=O)Nc2cccc3ccncc23)CS1

- CC(=O)C1CCCCC(C(=O)Nc2cccc3cc[nH+]cc23)CS1: N, 10.083
- CC(=O)C1CCCCC(C(=[OH+])Nc2cccc3ccncc23)CS1: O, 9.562
- CC(=O)C1CCCCC(C(=O)Nc2cccc3ccncc23)C[SH+]1: S, 9.137
- CC(=[OH+])C1CCCCC(C(=O)Nc2cccc3ccncc23)CS1: O, 8.796

### CC(=O)C1CCCCC(C(=O)Nc2snnc2Br)C1

- CC(=O)C1CCCCC(C(=O)Nc2s[nH+]nc2Br)C1: N, 9.768
- CC(=O)C1CCCCC(C(=O)Nc2sn[nH+]c2Br)C1: N, 9.706
- CC(=[OH+])C1CCCCC(C(=O)Nc2snnc2Br)C1: O, 9.081
- CC(=O)C1CCCCC(C(=[OH+])Nc2snnc2Br)C1: O, 8.743

### CC(=O)C1CCCCC2CSCC21Oc1ccoc1

- CC(=O)C1CCCCC2C[SH+]CC21Oc1ccoc1: S, 9.081
- CC(=[OH+])C1CCCCC2CSCC21Oc1ccoc1: O, 9.068

### CC(=O)C1CCCCC2CSN(CCc3ccccc3)C21

- CC(=O)C1CCCCC2CS[NH+](CCc3ccccc3)C21: N, 10.156
- CC(=O)C1CCCCC2C[SH+]N(CCc3ccccc3)C21: S, 9.061

### CC(=O)C1CCCCCCC1

- CC(=[OH+])C1CCCCCCC1: O, 8.865

### CC(=O)C1CCCCNC1

- CC(=O)C1CCCC[NH2+]C1: N, 10.226
- CC(=[OH+])C1CCCCNC1: O, 8.875